Torsional profiles of C[Si](C)(C)C=C=O (computed, isolated molecules, the rest relaxed at each angle, atoms numbered as in the SMILES, hydrogens last, machine-learned potential, ±0.1 kcal/mol)

| C1-Si2-C5-C6 angle (degrees) | energy (kcal/mol) |
| --- | --- |
| 0 | 0.0 |
| 30 | 0.4 |
| 60 | 1.0 |
| 90 | 0.4 |
| 120 | 0.0 |
| 150 | 0.4 |
| 180 | 1.0 |
| 210 | 0.4 |
| 240 | 0.0 |
| 270 | 0.4 |
| 300 | 1.0 |
| 330 | 0.4 |